**Electron affinities of radicals (computed, isolated molecules, 298.15 K, from a machine-learned potential, ±0.03 eV)**

radical,anion,electron affinity (eV)
C=CC(OCC=C[CH]C(=O)O)C(F)(F)F,C=CC(OCC=C[CH-]C(=O)O)C(F)(F)F,2.330
C=CC(OCC=CCC([O])=O)C(F)(F)F,C=CC(OCC=CCC(=O)[O-])C(F)(F)F,3.949
C=C[C](OCC=CCCO)C(=O)OC,C=C[C-](OCC=CCCO)C(=O)OC,2.114
C=CC(OCC=CCC[O])C(=O)OC,C=CC(OCC=CCC[O-])C(=O)OC,2.338